Computed proton affinities (gas phase, 298.15 K, ±2 kJ/mol)

**CC(C)(C)C1CCN(Cc2ccccc2)CC1**

| ion formed | atom | proton affinity (kJ/mol) |
| --- | --- | --- |
| CC(C)(C)C1CC[NH+](Cc2ccccc2)CC1 | N | 991.2 |

**CC(C)(C)C1CCN([N+](=O)[O-])CC1**

| ion formed | atom | proton affinity (kJ/mol) |
| --- | --- | --- |
| CC(C)(C)C1CC[NH+]([N+](=O)[O-])CC1 | N | 845.4 |

**CC(C)(C)N1CCC(Br)CC1**

| ion formed | atom | proton affinity (kJ/mol) |
| --- | --- | --- |
| CC(C)(C)[NH+]1CCC(Br)CC1 | N | 980.2 |

**CC(C)(C)N1CCC(CN)CC1**

| ion formed | atom | proton affinity (kJ/mol) |
| --- | --- | --- |
| CC(C)(C)[NH+]1CCC(CN)CC1 | N | 1019.0 |

**CC(C)(C)N1CCC(CO)CC1**

| ion formed | atom | proton affinity (kJ/mol) |
| --- | --- | --- |
| CC(C)(C)[NH+]1CCC(CO)CC1 | N | 1012.4 |